# Computed conformers (gas phase, atoms numbered as in the SMILES, hydrogens last, ±0.4 kJ/mol)

## CP(C)[C@@]12C[C@H](N)[C@H]1CCCS2

conformer  shape                                                                                           relative energy (kJ/mol)
1          C1-P2-C4-C5 63°; C5-C6-N7-H22 179°; P2 on C4 axial; C5 on C4 equatorial; C6 on C8 equatorial    0.0
2          C1-P2-C4-C5 174°; C5-C6-N7-H22 177°; P2 on C4 axial; C5 on C4 equatorial; C6 on C8 equatorial   3.9
3          C1-P2-C4-C5 68°; C5-C6-N7-H22 77°                                                               6.1
4          C1-P2-C4-C5 174°; C5-C6-N7-H22 -174°; P2 on C4 axial; C5 on C4 equatorial; C6 on C8 equatorial  8.7
5          C1-P2-C4-C5 68°; C5-C6-N7-H22 -176°                                                             11.2

## CS(=O)(=O)[C@@H]1CC[C@@H](OCCN)CC[C@H]1F

conformer  shape                                                                                                   relative energy (kJ/mol)
1          C1-S2-C5-C6 -176°; C7-C8-O9-C10 -68°; C8-O9-C10-C11 -163°; O9-C10-C11-N12 64°; C10-C11-N12-H30 -179°    0.0
2          C1-S2-C5-C6 -176°; C7-C8-O9-C10 -81°; C8-O9-C10-C11 176°; O9-C10-C11-N12 -66°; C10-C11-N12-H30 180°     1.4
3          C1-S2-C5-C6 -174°; C7-C8-O9-C10 -68°; C8-O9-C10-C11 -166°; O9-C10-C11-N12 -177°; C10-C11-N12-H30 -169°  6.6
4          C1-S2-C5-C6 -175°; C7-C8-O9-C10 -87°; C8-O9-C10-C11 -85°; O9-C10-C11-N12 -58°; C10-C11-N12-H30 48°      6.6
5          C1-S2-C5-C6 -176°; C7-C8-O9-C10 73°; C8-O9-C10-C11 -173°; O9-C10-C11-N12 62°; C10-C11-N12-H30 -53°      9.4

## CS(=O)(=O)[C@@H]1CC[C@H](OCCN)CC[C@@H]1F

conformer  shape                                                                                                 relative energy (kJ/mol)
1          C1-S2-C5-C6 58°; C7-C8-O9-C10 65°; C8-O9-C10-C11 166°; O9-C10-C11-N12 -64°; C10-C11-N12-H30 179°      0.0
2          C1-S2-C5-C6 57°; C7-C8-O9-C10 80°; C8-O9-C10-C11 177°; O9-C10-C11-N12 -60°; C10-C11-N12-H30 -64°      1.1
3          C1-S2-C5-C6 56°; C7-C8-O9-C10 171°; C8-O9-C10-C11 -169°; O9-C10-C11-N12 -177°; C10-C11-N12-H30 -169°  6.5
4          C1-S2-C5-C6 56°; C7-C8-O9-C10 170°; C8-O9-C10-C11 -172°; O9-C10-C11-N12 179°; C10-C11-N12-H30 -74°    6.7
5          C1-S2-C5-C6 57°; C7-C8-O9-C10 81°; C8-O9-C10-C11 -163°; O9-C10-C11-N12 73°; C10-C11-N12-H30 -163°     10.0

## CS(=O)(=O)[C@@H]1CC[C@H](OCCN)CC[C@H]1F

conformer  shape                                                                                                  relative energy (kJ/mol)
1          C1-S2-C5-C6 -177°; C7-C8-O9-C10 78°; C8-O9-C10-C11 179°; O9-C10-C11-N12 62°; C10-C11-N12-H30 -54°      0.0
2          C1-S2-C5-C6 -176°; C7-C8-O9-C10 171°; C8-O9-C10-C11 -171°; O9-C10-C11-N12 -180°; C10-C11-N12-H30 -74°  3.0
3          C1-S2-C5-C6 -175°; C7-C8-O9-C10 78°; C8-O9-C10-C11 175°; O9-C10-C11-N12 179°; C10-C11-N12-H30 -74°     4.2
4          C1-S2-C5-C6 -168°; C7-C8-O9-C10 77°; C8-O9-C10-C11 171°; O9-C10-C11-N12 -61°; C10-C11-N12-H30 -63°     4.4
5          C1-S2-C5-C6 -176°; C7-C8-O9-C10 86°; C8-O9-C10-C11 97°; O9-C10-C11-N12 -68°; C10-C11-N12-H30 -76°      7.2

## CNCCO[C@@]12CC[C@@H](/C=N\[C@@H]3OCCCS3)C[C@@H]1CCOC2

conformer  shape                                                                                          relative energy (kJ/mol)
1          C1-N2-C3-C4 177°; N2-C3-C4-O5 -74°; C3-C4-O5-C6 163°; C4-O5-C6-C7 53°; C8-C9-C10-N11 -116°     0.0
2          C1-N2-C3-C4 -174°; N2-C3-C4-O5 58°; C3-C4-O5-C6 156°; C4-O5-C6-C7 171°; C8-C9-C10-N11 64°      9.4
3          C1-N2-C3-C4 177°; N2-C3-C4-O5 175°; C3-C4-O5-C6 162°; C4-O5-C6-C7 -70°; C8-C9-C10-N11 -112°    28.9
4          C1-N2-C3-C4 179°; N2-C3-C4-O5 -174°; C3-C4-O5-C6 -71°; C4-O5-C6-C7 -162°; C8-C9-C10-N11 -140°  35.6
5          C1-N2-C3-C4 -65°; N2-C3-C4-O5 -180°; C3-C4-O5-C6 174°; C4-O5-C6-C7 65°; C8-C9-C10-N11 -103°    35.7

## CNCCO[C@@]12CC[C@H](/C=N/[C@@H]3OCCCS3)C[C@H]1CCOC2

conformer  shape                                                                                       relative energy (kJ/mol)
1          C1-N2-C3-C4 -63°; N2-C3-C4-O5 -178°; C3-C4-O5-C6 171°; C4-O5-C6-C7 51°; C8-C9-C10-N11 7°    0.0
2          C1-N2-C3-C4 176°; N2-C3-C4-O5 -72°; C3-C4-O5-C6 154°; C4-O5-C6-C7 54°; C8-C9-C10-N11 143°   3.7
3          C1-N2-C3-C4 -98°; N2-C3-C4-O5 62°; C3-C4-O5-C6 -168°; C4-O5-C6-C7 75°; C8-C9-C10-N11 -3°    13.5
4          C1-N2-C3-C4 -162°; N2-C3-C4-O5 74°; C3-C4-O5-C6 -141°; C4-O5-C6-C7 69°; C8-C9-C10-N11 123°  15.8
5          C1-N2-C3-C4 -178°; N2-C3-C4-O5 62°; C3-C4-O5-C6 176°; C4-O5-C6-C7 -68°; C8-C9-C10-N11 123°  23.3